Molecules relaxed and distorted: calculated positions (pm); atoms in the order of the SMILES, hydrogens last

**CC(=O)C[C@H](O)/C=C\C=O**

Relaxed:
Positions:
C1 290.2 71.0 -69.6
C2 180.5 -31.5 -63.6
O3 204.6 -150.6 -61.1
C4 38.9 21.2 -60.2
C5 -61.8 -86.4 -20.5
O6 -66.0 -190.1 -117.2
C7 -200.3 -30.5 -13.6
C8 -254.5 38.9 87.6
C9 -185.3 70.3 213.4
O10 -65.9 57.1 232.1
H11 268.9 144.7 -147.1
H12 385.6 22.9 -88.1
H13 293.7 124.4 25.5
H14 34.1 105.3 8.9
H15 15.0 58.9 -160.1
H16 -32.8 -125.7 77.2
H17 22.7 -228.0 -117.4
H18 -260.7 -51.3 -101.1
H19 -357.3 71.6 80.5
H20 -249.7 108.0 294.5

69 zJ higher:
Positions:
C1 291.1 73.3 -74.7
C2 181.5 -30.8 -64.2
O3 203.5 -148.1 -61.1
C4 40.4 25.0 -59.8
C5 -61.7 -86.1 -22.0
O6 -64.0 -190.4 -117.7
C7 -200.1 -33.6 -14.3
C8 -253.7 40.3 88.9
C9 -182.6 71.9 209.6
O10 -65.6 61.8 234.5
H11 267.9 140.9 -145.7
H12 383.2 21.9 -91.6
H13 293.9 123.8 28.2
H14 34.0 103.8 10.7
H15 14.1 58.9 -162.4
H16 -31.3 -128.3 73.0
H17 21.5 -224.8 -116.3
H18 -258.5 -52.2 -105.3
H19 -354.6 73.3 85.3
H20 -249.3 106.0 292.3

**CC(C)OC(=O)C[SiH3]**

46 zJ higher:
Positions:
C1 -100.9 -92.1 -163.0
C2 -42.6 42.5 -144.8
C3 55.9 68.9 -256.3
O4 33.8 50.6 -22.0
C5 -36.0 77.1 89.9
O6 -155.0 96.6 92.2
C7 52.9 74.9 210.2
Si8 68.1 -98.7 281.7
H9 -175.9 -109.9 -71.5
H10 -31.5 -171.6 -154.3
H11 -164.3 -101.1 -247.5
H12 -118.9 120.2 -141.0
H13 133.1 -7.9 -257.5
H14 103.4 166.0 -243.7
H15 4.3 67.5 -352.2
H16 152.6 109.8 183.9
H17 9.9 140.0 286.0
H18 158.4 -94.0 398.1
H19 123.8 -189.7 179.9
H20 -64.3 -147.5 323.8

Relaxed:
Positions:
C1 -107.8 -93.7 -154.7
C2 -42.6 42.5 -144.8
C3 55.9 68.9 -256.3
O4 33.8 50.6 -22.0
C5 -36.0 77.1 89.9
O6 -155.0 96.6 92.2
C7 52.9 74.9 210.2
Si8 68.1 -98.7 281.7
H9 -175.9 -109.9 -71.5
H10 -31.5 -171.6 -154.3
H11 -164.3 -101.1 -247.5
H12 -118.9 120.2 -141.0
H13 133.1 -7.9 -257.5
H14 103.4 166.0 -243.7
H15 4.3 67.5 -352.2
H16 152.6 109.8 183.9
H17 9.9 140.0 286.0
H18 158.4 -94.0 398.1
H19 123.8 -189.7 179.9
H20 -64.3 -147.5 323.8

**S=C=NCc1ccccc1**

51 zJ higher:
Positions:
S1 -136.3 260.4 286.0
C2 -13.7 231.9 191.3
N3 83.3 217.3 125.7
C4 132.3 148.1 8.7
C5 47.3 24.8 -24.5
C6 106.0 -103.8 1.2
C7 26.6 -215.2 -24.3
C8 -100.6 -206.8 -71.4
C9 -159.2 -76.1 -94.0
C10 -81.2 32.9 -70.5
H11 238.0 119.0 27.2
H12 125.9 215.4 -77.0
H13 205.3 -112.4 38.8
H14 71.8 -314.9 -5.7
H15 -161.6 -291.1 -94.2
H16 -257.2 -66.4 -130.8
H17 -123.0 136.0 -84.4

Relaxed:
Positions:
S1 -135.4 260.1 288.3
C2 -13.4 232.2 192.3
N3 83.7 216.7 124.7
C4 131.3 146.8 7.6
C5 50.2 23.6 -21.7
C6 103.4 -103.0 -0.1
C7 27.1 -216.7 -25.5
C8 -103.1 -203.9 -72.2
C9 -156.9 -77.3 -93.8
C10 -80.6 35.9 -68.7
H11 235.6 121.0 24.4
H12 127.4 216.8 -75.9
H13 204.6 -113.0 36.6
H14 69.4 -314.7 -8.6
H15 -162.5 -291.9 -92.0
H16 -258.1 -67.0 -130.3
H17 -122.7 134.3 -85.0

**CS/C=C/C=C/C=C/C(F)F**

1245 zJ higher:
Positions:
C1 -182.0 -163.1 -483.2
S2 -13.1 -193.6 -371.2
C3 -58.5 -112.3 -243.7
C4 25.2 -92.4 -136.4
C5 -25.6 -3.9 13.1
C6 82.0 7.0 105.6
C7 46.2 96.6 210.3
C8 128.6 107.8 307.5
C9 97.6 177.9 422.8
F10 89.9 117.0 544.8
F11 169.1 282.7 453.6
H12 -136.6 -202.1 -556.2
H13 -248.0 -183.6 -413.1
H14 -167.1 -47.6 -512.9
H15 -134.2 -26.2 -231.7
H16 124.1 -149.7 -125.7
H17 -114.3 46.8 -22.4
H18 173.1 -38.2 81.7
H19 -46.9 142.9 196.4
H20 196.7 50.8 358.3
H21 -7.9 254.9 441.7

Relaxed:
Positions:
C1 -162.5 -161.7 -474.1
S2 -17.3 -197.0 -373.7
C3 -51.8 -98.4 -234.6
C4 29.5 -89.5 -127.8
C5 -1.2 -7.1 -13.7
C6 78.0 4.4 94.9
C7 44.5 87.8 208.0
C8 120.7 101.1 317.4
C9 80.5 188.4 430.0
F10 72.1 116.7 545.7
F11 174.6 284.6 452.1
H12 -151.6 -219.6 -565.5
H13 -253.3 -192.8 -423.2
H14 -167.2 -56.1 -499.4
H15 -144.7 -42.6 -237.8
H16 122.2 -145.7 -125.8
H17 -94.4 48.7 -16.5
H18 171.3 -50.8 99.1
H19 -49.0 142.6 202.2
H20 214.7 48.7 328.5
H21 -15.2 238.1 414.1